Isomers (calculated, isolated molecules, 298.15 K)

C13H16S (±0.01 eV)

isomer                         relative enthalpy (eV)
CS[C@@H]1C=CCC[C@@H]1c1ccccc1  0.000
CS[C@@H]1C=CCC[C@H]1c1ccccc1   0.029

C5H8ClNO2S (±0.02 eV)

isomer                             relative enthalpy (eV)
NC(=O)CC(=O)SCCCl                  0.000
CC(=O)NCSC(=O)CCl                  0.325
CC(=O)NCC(=O)SCCl                  0.367
CC(=O)NCOC(=S)CCl                  0.785
CS(=O)(=O)CC[C@@H](Cl)C#N          1.424
C[S@@](=O)[C@H]1C(=O)N[C@@H]1CCl   1.775
C[S@@](=O)[C@@H]1NC(=O)[C@H]1CCl   1.828
C[S@@](=O)CC(=O)/N=C/CCl           2.019
O=[N+]([O-])[C@@H]1CC[C@H](Cl)CS1  3.159

C10H13NO (±0.01 eV)

isomer                 relative enthalpy (eV)
C/C(=C\c1ccc(N)cc1)CO  0.000
C/C(=C/c1ccc(N)cc1)CO  0.048

C13H14N3OP (±0.03 eV)

isomer                         relative enthalpy (eV)
CP(C)c1cnccc1NC(=O)c1ccccn1    0.000
CP(C)c1cccc(C(=O)Nc2cnccn2)c1  0.203

C7H12N2 (±0.018 eV)

isomer                        relative enthalpy (eV)
N#C[C@@H]1CCC[C@@H](N)C1      0.000
CC(C)(C)n1cccn1               0.413
CC(C)(C)/C=N/CC#N             0.803
C[C@@H]1CCC[C@H]1C=[N+]=[N-]  1.695

C3H3ClF3N (±0.008 eV)

isomer                    relative enthalpy (eV)
FC(F)(F)[N@@]1C[C@@H]1Cl  0.000
FC(F)(F)[N@@]1C[C@H]1Cl   0.000

C7H9F3O2 (±0.01 eV)

isomer                           relative enthalpy (eV)
CO[C@@H]1CC[C@H](C(F)(F)F)C1=O   0.000
CO[C@@H]1CC[C@@H](C(F)(F)F)C1=O  0.007

C15H18N4OS (±0.013 eV)

isomer                                    relative enthalpy (eV)
CS/C(=C/c1cccc(C(C)C)c1)NC(=O)c1ncn[nH]1  0.000
CS/C(=C\c1cccc(C(C)C)c1)NC(=O)c1ncn[nH]1  0.023